**Electron affinities of radicals, computed (isolated molecules, 298.15 K, ±0.7 kcal/mol)**

| radical | anion | electron affinity (kcal/mol) |
| --- | --- | --- |
| CCOc1nc(C=O)ncc1N(OB([O])O)B(O)O | CCOc1nc(C=O)ncc1N(OB([O-])O)B(O)O | 89.6 |
| CCOc1nc(C=O)ncc1N(OB(O)O)B([O])O | CCOc1nc(C=O)ncc1N(OB(O)O)B([O-])O | 107.1 |